Electron affinities of radicals, calculated (isolated molecules, 298.15 K, ±0.5 kcal/mol):

| radical | anion | electron affinity (kcal/mol) |
| --- | --- | --- |
| C[N]c1cccnc1C(C)c1cnc([Si](C)(C)C)cn1 | C[N-]c1cccnc1C(C)c1cnc([Si](C)(C)C)cn1 | 49.9 |
| O=C1[C](c2cccs2)CCC1Br | O=C1[C-](c2cccs2)CCC1Br | 52.0 |
| O=C1[C](Br)CCC1c1cccs1 | O=C1[C-](Br)CCC1c1cccs1 | 52.4 |
| C#CC1=CN=N[N]1 | C#Cc1cnn[n-]1 | 83.9 |
| [C]#Cc1cnn[nH]1 | [C-]#Cc1cnn[nH]1 | 85.5 |